Calculated isomers (isolated molecules, 298.15 K)

C10H6O (±0.02 eV):

isomer	relative enthalpy (eV)
C#Cc1ccc2ccoc2c1	0.000
C#Cc1cc2ccccc2o1	0.011
C#Cc1cc(O)cc(C#C)c1	1.367

C7H10O (±0.008 eV):

isomer	relative enthalpy (eV)
C=C/C=C/CC(C)=O	0.000
C=C/C=C\CC(C)=O	0.044

C13H13FO (±0.011 eV):

isomer	relative enthalpy (eV)
C=C/C=C(\Cc1ccccc1)C(=O)CF	0.000
C=C/C=C(/Cc1ccccc1)C(=O)CF	0.059